Geometry (calculated, isolated molecules, Å, at the energy minimum):

CO/C=C/[C@@H]1C[C@H]1P(C)C, C8H15OP:

25
C8H15OP
H 1.203 -3.256 -1.072
C 1.034 3.747 1.697
H 1.792 3.222 1.113
C 0.148 -3.444 -1.279
P -0.780 -1.884 -1.566
C -0.325 1.491 0.765
H -0.007 -0.099 -3.017
H 1.502 4.523 2.292
C -1.132 -0.957 1.122
H -1.906 0.477 -0.336
H -2.049 -1.526 1.076
H 0.116 2.126 0.008
C -1.043 0.284 0.291
C -0.253 -0.948 -0.108
H 0.814 -0.888 0.084
H 0.254 -1.679 -3.756
O 0.406 2.869 2.609
H 1.361 -1.102 -2.494
H -0.678 1.194 2.830
C 0.321 -1.120 -2.823
C -0.228 1.805 2.061
H -0.631 -0.970 2.078
H 0.068 -4.082 -2.158
H 0.303 4.192 1.018
H -0.290 -3.974 -0.434

Rotational constants (GHz): 2.662, 0.435, 0.401

CO/C=C\[C@@H]1C[C@H]1P(C)C, C8H15OP:

25
C8H15OP
C -1.092 -2.873 -1.148
H -1.970 -2.502 -1.680
C -0.031 1.005 0.484
H -1.688 1.973 1.598
C -1.454 -0.763 1.722
H -0.267 -2.982 -1.845
H 1.974 -1.003 -0.510
C -0.344 0.219 1.734
H 1.274 -0.097 -1.860
H -2.415 -2.438 0.852
P 1.708 1.329 0.093
H 0.796 2.417 -1.918
C 1.504 2.683 -1.131
O -0.670 -1.950 -0.160
H -0.027 2.356 2.259
C -0.650 1.687 1.681
H -2.209 -0.709 2.495
H -0.697 0.820 -0.352
H 3.009 0.037 -1.500
H 2.468 2.912 -1.586
C 2.017 -0.066 -1.061
H -1.321 -3.844 -0.704
H 1.148 3.580 -0.625
H 0.517 -0.048 2.337
C -1.581 -1.744 0.827

Rotational constants (GHz): 1.582, 0.747, 0.560

C#CC[C@@H](CN)C(F)(F)F, C6H8F3N:

18
C6H8F3N
H 1.309 1.525 -0.919
H -1.873 -0.795 0.780
C 1.010 0.510 -0.659
H -0.016 -0.942 2.296
C -0.844 -0.861 0.418
H 1.688 0.138 0.107
H -1.111 0.800 -0.893
F -0.338 2.808 0.439
C -0.564 1.590 0.949
H -0.065 -2.379 1.536
N 0.097 -1.392 1.398
H -0.842 -1.531 -0.440
F 0.286 1.435 1.975
C 1.156 -1.038 -2.824
F -1.799 1.608 1.468
H 1.217 -1.652 -3.687
C 1.107 -0.337 -1.845
C -0.418 0.513 -0.101

Rotational constants (GHz): 1.988, 0.927, 0.765

C[Si](C)(C)NC(=O)NCC(=O)O, C6H14N2O3Si:

26
C6H14N2O3Si
C 0.210 -0.464 -0.849
H 1.375 -0.653 -3.216
O 3.189 -1.174 -1.268
H -1.324 3.306 1.105
H -0.286 -2.340 -1.511
H -2.435 -0.580 2.636
H -2.779 1.123 2.912
H 0.587 -0.082 2.864
H -2.086 2.504 -0.270
C -1.207 2.504 0.374
H -3.407 0.332 1.473
N 0.274 -1.528 -1.695
O 1.064 0.429 -0.885
H 0.382 1.654 3.108
C 1.301 -1.617 -2.714
H -0.332 2.723 -0.237
H -1.533 -1.129 -0.066
H 2.552 -0.445 -1.101
C 2.681 -2.000 -2.184
C -2.547 0.386 2.143
Si -0.998 0.871 1.229
O 3.274 -2.968 -2.578
H 1.008 -2.371 -3.437
H 1.387 1.063 1.782
N -0.826 -0.420 0.032
C 0.478 0.874 2.351

Rotational constants (GHz): 1.863, 0.362, 0.348

O=C([C@@H]1CCOC1)[C@@H]1[C@@H]2CCCCS[C@@H]21, C12H18O2S:

33
C12H18O2S
H -1.054 -1.576 1.913
H 0.889 1.652 0.853
O -0.311 1.475 -1.239
H 0.763 0.393 -3.100
H -1.230 0.655 -4.396
C -0.677 0.357 -0.954
S 1.163 -1.295 0.953
H 2.974 0.545 3.667
H 1.583 2.438 3.273
C 0.278 1.662 1.753
H -0.198 2.643 1.786
H 2.890 -1.550 2.509
H 0.821 -1.353 -3.407
H 1.350 -1.345 3.330
C -0.879 -0.379 -4.317
C -0.680 -0.777 -1.958
H -0.544 -0.721 -5.292
C -2.114 -0.954 -2.530
C -0.496 -0.824 1.371
H -2.688 -0.028 -2.396
C 1.166 1.471 2.986
C 0.165 -0.508 -3.212
H -0.371 -1.693 -1.456
H -2.662 -1.780 -2.084
H -1.592 0.747 2.414
H 0.559 1.136 3.833
C 1.982 -0.949 2.533
O -1.949 -1.220 -3.905
C -1.276 0.016 0.382
H 2.943 0.868 1.943
C -0.815 0.625 1.668
H -2.327 -0.244 0.299
C 2.337 0.512 2.779

Rotational constants (GHz): 1.234, 0.298, 0.283

OCO[C@@]12CCC[C@@H]1COC2, C8H14O3:

25
C8H14O3
O 1.004 -1.367 0.773
H 2.465 0.289 -0.160
H -0.597 1.517 1.335
O -1.869 -0.017 0.795
H -0.201 -1.950 2.336
C -0.627 0.422 1.335
H -0.266 1.363 -2.564
C -1.738 0.238 -0.607
C 1.121 1.803 -0.911
C 0.149 -2.315 1.367
H 1.929 2.365 -1.376
O -0.938 -2.696 0.579
H -1.910 1.304 -0.794
C 1.606 0.863 0.189
H 1.159 0.336 -2.488
H 1.888 1.365 1.114
H -1.605 -2.005 0.679
H -0.275 -1.166 -1.370
H -0.541 0.071 2.359
H 0.773 -3.191 1.510
C 0.451 -0.114 0.388
H -2.502 -0.339 -1.122
H 0.411 2.528 -0.508
C -0.304 -0.155 -0.977
C 0.415 0.853 -1.882

Rotational constants (GHz): 1.767, 1.030, 0.874